# Calculated bond dissociation enthalpies (gas phase, 298.15 K, from a machine-learned potential, ±0.5 kcal/mol)

## N#CC1CC(C(=O)O)C(=O)O1

bond,radicals formed,bond dissociation enthalpy (kcal/mol)
C-C,N#CC1C[CH]C(=O)O1 + O=[C]O,85.1
C-H,N#C[C]1CC(C(=O)O)C(=O)O1 + [H],89.6
C-H,N#CC1C[C](C(=O)O)C(=O)O1 + [H],91.0
C-H,N#CC1[CH]C(C(=O)O)C(=O)O1 + [H],101.8
C-O,N#CC1CC([C]=O)C(=O)O1 + [OH],111.2
C-C,[C]#N + O=C(O)C1C[CH]OC1=O,112.1
O-H,N#CC1CC(C([O])=O)C(=O)O1 + [H],112.4

## Nc1cc(S)cc(Cc2ccccc2)n1

bond,radicals formed,bond dissociation enthalpy (kcal/mol)
C-H,Nc1cc(S)cc([CH]c2ccccc2)n1 + [H],82.4
S-H,Nc1cc([S])cc(Cc2ccccc2)n1 + [H],84.2
C-C,Nc1cc(S)c[c]n1 + [CH2]c1ccccc1,88.0
C-S,Nc1c[c]cc(Cc2ccccc2)n1 + [SH],88.4
C-C,[CH2]c1cc(S)cc(N)n1 + [c]1ccccc1,92.3
N-H,[NH]c1cc(S)cc(Cc2ccccc2)n1 + [H],95.4
C-N,[NH2] + Sc1c[c]nc(Cc2ccccc2)c1,105.6
C-H,Nc1cc(S)cc(Cc2c[c]ccc2)n1 + [H],112.5
C-H,Nc1cc(S)cc(Cc2[c]cccc2)n1 + [H],112.7
C-H,Nc1cc(S)cc(Cc2cc[c]cc2)n1 + [H],112.9
C-H,Nc1[c]c(S)cc(Cc2ccccc2)n1 + [H],114.1
C-H,Nc1cc(S)[c]c(Cc2ccccc2)n1 + [H],114.6

## Nc1ccc(C2NC(=O)C2C2CC2)cc1

bond,radicals formed,bond dissociation enthalpy (kcal/mol)
C-H,Nc1ccc([C]2NC(=O)C2C2CC2)cc1 + [H],87.3
N-H,[NH]c1ccc(C2NC(=O)C2C2CC2)cc1 + [H],90.8
C-H,Nc1ccc(C2NC(=O)[C]2C2CC2)cc1 + [H],94.2
C-C,Nc1ccc(C2[CH]C(=O)N2)cc1 + [CH]1CC1,100.8
C-N,[NH2] + O=C1NC(c2cc[c]cc2)C1C1CC1,104.5
C-C,Nc1cc[c]cc1 + O=C1N[CH]C1C1CC1,104.9
C-H,Nc1ccc(C2NC(=O)C2[C]2CC2)cc1 + [H],105.3
N-H,Nc1ccc(C2[N]C(=O)C2C2CC2)cc1 + [H],108.8
C-H,Nc1ccc(C2NC(=O)C2C2[CH]C2)cc1 + [H],108.9
C-H,Nc1c[c]c(C2NC(=O)C2C2CC2)cc1 + [H],112.7
C-H,Nc1[c]cc(C2NC(=O)C2C2CC2)cc1 + [H],113.3

## CC(=O)NC1CCC(C#N)CC1

bond,radicals formed,bond dissociation enthalpy (kcal/mol)
C-C,[CH3] + N#CC1CCC(N[C]=O)CC1,88.6
C-H,CC(=O)NC1CC[C](C#N)CC1 + [H],91.2
C-H,CC(=O)N[C]1CCC(C#N)CC1 + [H],95.4
C-N,CC([NH])=O + N#CC1CC[CH]CC1,96.7
C-N,C[C]=O + N#CC1CCC([NH])CC1,97.4
C-H,[CH2]C(=O)NC1CCC(C#N)CC1 + [H],98.5
C-H,CC(=O)NC1[CH]CC(C#N)CC1 + [H],100.1
C-H,CC(=O)NC1C[CH]C(C#N)CC1 + [H],100.6
N-H,CC(=O)[N]C1CCC(C#N)CC1 + [H],107.9
C-C,CC(=O)NC1CC[CH]CC1 + [C]#N,120.7

## CC1CCC2CCOC12

bond,radicals formed,bond dissociation enthalpy (kcal/mol)
C-C,[CH3] + [CH]1CCC2CCOC12,89.2
C-H,CC1CCC2C[CH]OC12 + [H],94.4
C-H,CC1CCC2CCO[C]12 + [H],96.3
C-H,C[C]1CCC2CCOC12 + [H],96.8
C-H,CC1C[CH]C2CCOC12 + [H],97.7
C-H,CC1CCC2[CH]COC12 + [H],98.8
C-H,CC1[CH]CC2CCOC12 + [H],100.1
C-H,CC1CC[C]2CCOC21 + [H],100.3
C-H,[CH2]C1CCC2CCOC12 + [H],101.5

## C=CCNC=Cc1ccc(F)cc1

bond,radicals formed,bond dissociation enthalpy (kcal/mol)
C-N,[CH2]C=C + [NH]C=Cc1ccc(F)cc1,51.4
C-H,C=C[CH]NC=Cc1ccc(F)cc1 + [H],77.3
N-H,C=CC[N]C=Cc1ccc(F)cc1 + [H],80.6
C-C,[CH]=C + [CH2]NC=Cc1ccc(F)cc1,91.2
C-N,C=CC[NH] + [CH]=Cc1ccc(F)cc1,100.2
C-H,C=CCN[C]=Cc1ccc(F)cc1 + [H],105.5
C-H,C=CCNC=[C]c1ccc(F)cc1 + [H],105.6
C-H,C=[C]CNC=Cc1ccc(F)cc1 + [H],108.2
C-H,C=CCNC=Cc1[c]cc(F)cc1 + [H],110.0
C-H,[CH]=CCNC=Cc1ccc(F)cc1 + [H],111.4
C-H,C=CCNC=Cc1c[c]c(F)cc1 + [H],114.7
C-C,[CH]=CNCC=C + Fc1cc[c]cc1,118.3
C-F,C=CCNC=Cc1cc[c]cc1 + [F],126.7

## CC(C)c1cccc(Cl)c1

bond,radicals formed,bond dissociation enthalpy (kcal/mol)
C-C,[CH3] + C[CH]c1cccc(Cl)c1,76.7
C-H,C[C](C)c1cccc(Cl)c1 + [H],86.7
C-Cl,CC(C)c1c[c]ccc1 + [Cl],97.0
C-C,C[CH]C + Clc1c[c]ccc1,101.1
C-H,[CH2]C(C)c1cccc(Cl)c1 + [H],101.6
C-H,CC(C)c1c[c]cc(Cl)c1 + [H],112.7
C-H,CC(C)c1[c]ccc(Cl)c1 + [H],112.8
C-H,CC(C)c1[c]c(Cl)ccc1 + [H],113.7
C-H,CC(C)c1cc[c]c(Cl)c1 + [H],114.7

## CC1(CN)OCCO1

bond,radicals formed,bond dissociation enthalpy (kcal/mol)
C-C,C[C]1OCCO1 + [CH2]N,80.4
C-C,[CH3] + NC[C]1OCCO1,87.8
C-N,[CH2]C1(C)OCCO1 + [NH2],89.3
C-H,CC1([CH]N)OCCO1 + [H],92.9
C-H,CC1(CN)O[CH]CO1 + [H],94.8
N-H,CC1(C[NH])OCCO1 + [H],101.7
C-H,[CH2]C1(CN)OCCO1 + [H],103.2